## Computed conformers (gas phase, atoms numbered as in the SMILES, hydrogens last, ±0.1 kcal/mol)

### C#C[C@H]1CCC[C@@H](O)C1

conformer: shape | relative energy (kcal/mol)
1: C6-C7-O8-H19 178°; C2 on C3 equatorial; O8 on C7 equatorial | 0.00
2: C6-C7-O8-H19 -56°; C2 on C3 equatorial; O8 on C7 equatorial | 0.11
3: C6-C7-O8-H19 -65° | 5.99
4: C6-C7-O8-H19 173° | 6.10
5: C6-C7-O8-H19 69° | 6.70

### C#C[C@H]1CCC[C@H](OP(=O)(OC)OC)C1

1: C6-C7-O8-P9 169°; C7-O8-P9-O10 -32°; O8-P9-O11-C12 83°; O8-P9-O13-C14 -174°; C2 on C3 equatorial; O8 on C7 axial | 0.00
2: C6-C7-O8-P9 99°; C7-O8-P9-O10 -43°; O8-P9-O11-C12 83°; O8-P9-O13-C14 -170°; C2 on C3 axial; O8 on C7 equatorial | 0.70
3: C6-C7-O8-P9 147°; C7-O8-P9-O10 49°; O8-P9-O11-C12 51°; O8-P9-O13-C14 166°; C2 on C3 equatorial; O8 on C7 axial | 1.38
4: C6-C7-O8-P9 117°; C7-O8-P9-O10 -52°; O8-P9-O11-C12 -50°; O8-P9-O13-C14 -164°; C2 on C3 axial; O8 on C7 equatorial | 1.54
5: C6-C7-O8-P9 93°; C7-O8-P9-O10 -39°; O8-P9-O11-C12 51°; O8-P9-O13-C14 172°; C2 on C3 equatorial; O8 on C7 axial | 1.94

### C#C[C@H]1CCC[C@H](P(=O)(OC)OC)C1

1: C6-C7-P8-O9 -60°; C7-P8-O10-C11 110°; C7-P8-O12-C13 -175°; C2 on C3 axial; P8 on C7 equatorial | 0.00
2: C6-C7-P8-O9 180°; C7-P8-O10-C11 94°; C7-P8-O12-C13 -174°; C2 on C3 equatorial; P8 on C7 axial | 1.94
3: C6-C7-P8-O9 -68°; C7-P8-O10-C11 56°; C7-P8-O12-C13 166°; C2 on C3 equatorial; P8 on C7 axial | 2.06
4: C6-C7-P8-O9 -58°; C7-P8-O10-C11 -166°; C7-P8-O12-C13 -56°; C2 on C3 equatorial; P8 on C7 axial | 2.17
5: C6-C7-P8-O9 177°; C7-P8-O10-C11 175°; C7-P8-O12-C13 -123°; C2 on C3 equatorial; P8 on C7 axial | 2.43